## Computed bond dissociation enthalpies (isolated molecules, 298.15 K, from a machine-learned potential, ±0.02 eV)

### NC(=O)c1cnccn1

bond: radicals formed | bond dissociation enthalpy (eV)
N-H: [NH]C(=O)c1cnccn1 + [H] (hydrogen atom) | 5.063
C-H: NC(=O)c1[c]nccn1 + [H] (hydrogen atom) | 4.764
C-H: NC(=O)c1cnc[c]n1 + [H] (hydrogen atom) | 4.696
C-H: NC(=O)c1cn[c]cn1 + [H] (hydrogen atom) | 4.683
C-N: [NH2] (amino radical) + O=[C]c1cnccn1 | 4.545
C-C: N[C]=O + [c]1cnccn1 | 4.283

### CCCC(O)(C#N)OC

C-C: CCC[C](O)OC + [C]#N | 4.888
O-H: CCCC([O])(C#N)OC + [H] (hydrogen atom) | 4.712
C-H: [CH2]CCC(O)(C#N)OC + [H] (hydrogen atom) | 4.418
C-H: CC[CH]C(O)(C#N)OC + [H] (hydrogen atom) | 4.361
C-H: [CH2]OC(O)(C#N)CCC + [H] (hydrogen atom) | 4.294
C-H: C[CH]CC(O)(C#N)OC + [H] (hydrogen atom) | 4.263
C-C: [CH2]C (ethyl radical) + [CH2]C(O)(C#N)OC | 3.969
C-C: [CH3] (methyl radical) + [CH2]CC(O)(C#N)OC | 3.875
C-O: CCCC([O])(O)C#N + [CH3] (methyl radical) | 3.791
C-O: CCC[C](C#N)OC + [OH] (hydroxyl radical) | 3.763
C-C: [CH2]CC + CO[C](O)C#N | 3.556
C-O: CCC[C](O)C#N + C[O] (methoxy radical) | 3.412